Bonds broken and formed, calculated (gas phase, 298.15 K, bond dissociation enthalpies in kJ/mol, ±2 kJ/mol)

CCC=NC(=O)CNC(C)=O + Cl (hydrogen chloride) -> CCCl (chloroethane) + C=NC(=O)CNC(C)=O; broken C-C in CCC=NC(=O)CNC(C)=O 389.7, Cl-H in Cl (hydrogen chloride) 431.1; formed C-Cl in CCCl (chloroethane) 354.2, C-H in C=NC(=O)CNC(C)=O 412.4; ΔH 820.8 - 766.6 = 54.2 kJ/mol

COC(=O)CC(=O)c1cccc(C(=O)O)c1 + S (hydrogen sulfide) -> COC(=O)CC(=O)c1cccc(S)c1 + O=CO (formic acid); broken C-C in COC(=O)CC(=O)c1cccc(C(=O)O)c1 445.6, S-H in S (hydrogen sulfide) 380.5; formed C-S in COC(=O)CC(=O)c1cccc(S)c1 367.4, C-H in O=CO (formic acid) 411.6; ΔH 826.1 - 779.0 = 47.1 kJ/mol

CC(=O)CC(=S)OCC=O + ClCl (chlorine) -> Cl (hydrogen chloride) + O=CCOC(=S)CC(=O)CCl; broken H-C in CC(=O)CC(=S)OCC=O 409.2, Cl-Cl in ClCl (chlorine) 242.0; formed H-Cl in Cl (hydrogen chloride) 431.1, C-Cl in O=CCOC(=S)CC(=O)CCl 323.1; ΔH 651.2 - 754.2 = -103.0 kJ/mol